Tautomers (calculated, gas phase, 298.15 K, ±2 kJ/mol)

tautomer A: tautomer B; ΔH (A to B) (kJ/mol); ΔG (A to B) (kJ/mol); B at equilibrium (%)
C=C(O)C1CCC(C(F)(F)F)C1: CC(=O)C1CCC(C(F)(F)F)C1; -47.1; -50.0; >99
CC(O)=C1CCC(C(F)(F)F)C1: CC(=O)C1CCC(C(F)(F)F)C1; -36.8; -37.5; >99
CC(C)C1CC(=CO)CCC1N(C)C: CC(C)C1CC(C=O)CCC1N(C)C; -32.3; -33.4; >99
CN=C(O)C1(F)C(F)OC1Br: CNC(=O)C1(F)C(F)OC1Br; -64.3; -64.8; >99
O=P(O)(O)OC(O)=Cc1cccs1: O=C(Cc1cccs1)OP(=O)(O)O; -70.6; -70.4; >99
C=C(O)Nc1ccc2cccc(S)c2c1: CC(=O)Nc1ccc2cccc(S)c2c1; -100.6; -103.0; >99
CC(O)=Nc1ccc2cccc(S)c2c1: CC(=O)Nc1ccc2cccc(S)c2c1; -40.5; -42.7; >99
C=C(O)C=CC(C)(C)C: CC(=O)C=CC(C)(C)C; -44.6; -46.6; >99
CC(C)Nc1c[nH]cn1: CC(C)Nc1cnc[nH]1; 11.0; 10.9; 1
C#CCC(O)=NCSC: C#CCC(=O)NCSC; -61.9; -63.6; >99
C#CC=C(O)NCSC: C#CCC(=O)NCSC; -73.0; -73.7; >99